Computed proton affinities (isolated molecules, 298.15 K, from a machine-learned potential, ±0.4 kcal/mol)

**C1CNCCC2SCCC2C1**

{"ion_formed": "C1C[NH2+]CCC2SCCC2C1", "atom": "N", "proton_affinity_kcal_per_mol": 227.6}
{"ion_formed": "C1CNCCC2[SH+]CCC2C1", "atom": "S", "proton_affinity_kcal_per_mol": 211.2}

**C1CNCCCOC1**

{"ion_formed": "C1C[NH2+]CCCOC1", "atom": "N", "proton_affinity_kcal_per_mol": 233.9}
{"ion_formed": "C1CNCCC[OH+]C1", "atom": "O", "proton_affinity_kcal_per_mol": 202.8}

**C1CNCCCSC1**

{"ion_formed": "C1C[NH2+]CCCSC1", "atom": "N", "proton_affinity_kcal_per_mol": 232.3}
{"ion_formed": "C1CNCCC[SH+]C1", "atom": "S", "proton_affinity_kcal_per_mol": 215.6}

**C1CNCCOC1**

{"ion_formed": "C1C[NH2+]CCOC1", "atom": "N", "proton_affinity_kcal_per_mol": 225.5}

**C1CNCNC1**

{"ion_formed": "C1CNC[NH2+]C1", "atom": "N", "proton_affinity_kcal_per_mol": 227.0}

**C1CNCNC23CCNCC2CSC3C1**

{"ion_formed": "C1CNC[NH2+]C23CCNCC2CSC3C1", "atom": "N", "proton_affinity_kcal_per_mol": 233.5}
{"ion_formed": "C1C[NH2+]CNC23CCNCC2CSC3C1", "atom": "N", "proton_affinity_kcal_per_mol": 232.9}
{"ion_formed": "C1CNCNC23CC[NH2+]CC2CSC3C1", "atom": "N", "proton_affinity_kcal_per_mol": 230.7}

**C1CNCOC1**

{"ion_formed": "C1C[NH2+]COC1", "atom": "N", "proton_affinity_kcal_per_mol": 220.1}

**C1CNCSC1**

{"ion_formed": "C1C[NH2+]CSC1", "atom": "N", "proton_affinity_kcal_per_mol": 221.1}
{"ion_formed": "C1CNC[SH+]C1", "atom": "S", "proton_affinity_kcal_per_mol": 205.4}